Enthalpies of isomers of C10H19NSi (computed, isolated molecules, 298.15 K, machine-learned potential, ±0.2 kcal/mol)

isomer                     relative enthalpy (kcal/mol)
C#CCCN(C)/C=C/[Si](C)(C)C  0.0
C#CCCN(C)/C=C\[Si](C)(C)C  5.3